## Conformers, calculated (gas phase, atoms numbered as in the SMILES, hydrogens last, ±0.4 kJ/mol)

### CN(/C=C/[Si](C)(C)C)CN

conformer: shape, relative energy (kJ/mol)
- 1: C1-N2-C3-C4 -7°; C3-C4-Si5-C6 117°; C1-N2-C9-N10 -68°; N2-C9-N10-H27 -56°, 0.00
- 2: C1-N2-C3-C4 8°; C3-C4-Si5-C6 122°; C1-N2-C9-N10 63°; N2-C9-N10-H27 71°, 4.96
- 3: C1-N2-C3-C4 -8°; C3-C4-Si5-C6 -124°; C1-N2-C9-N10 66°; N2-C9-N10-H27 72°, 5.12
- 4: C1-N2-C3-C4 -156°; C3-C4-Si5-C6 -179°; C1-N2-C9-N10 75°; N2-C9-N10-H27 -64°, 9.38

### CN(/C=C\[Si](C)(C)C)CN

- 1: C1-N2-C3-C4 11°; C3-C4-Si5-C6 68°; C1-N2-C9-N10 68°; N2-C9-N10-H27 -62°, 0.00
- 2: C1-N2-C3-C4 -166°; C3-C4-Si5-C6 -171°; C1-N2-C9-N10 71°; N2-C9-N10-H27 57°, 1.56
- 3: C1-N2-C3-C4 13°; C3-C4-Si5-C6 -60°; C1-N2-C9-N10 -66°; N2-C9-N10-H27 168°, 4.87
- 4: C1-N2-C3-C4 157°; C3-C4-Si5-C6 -61°; C1-N2-C9-N10 66°; N2-C9-N10-H27 -69°, 9.48

### CN(/C=C\[Si](C)(C)C)COC(F)(F)F

- 1: C1-N2-C3-C4 7°; C3-C4-Si5-C6 -170°; C1-N2-C9-O10 62°; N2-C9-O10-C11 67°; C9-O10-C11-F12 -75°, 0.00
- 2: C1-N2-C3-C4 -14°; C3-C4-Si5-C6 177°; C1-N2-C9-O10 -70°; N2-C9-O10-C11 168°; C9-O10-C11-F12 57°, 0.15
- 3: C1-N2-C3-C4 164°; C3-C4-Si5-C6 99°; C1-N2-C9-O10 53°; N2-C9-O10-C11 75°; C9-O10-C11-F12 49°, 5.35
- 4: C1-N2-C3-C4 165°; C3-C4-Si5-C6 99°; C1-N2-C9-O10 63°; N2-C9-O10-C11 176°; C9-O10-C11-F12 59°, 5.41

### CN(/C=C/[Si](C)(C)C)CS

- 1: C1-N2-C3-C4 -157°; C3-C4-Si5-C6 -2°; C1-N2-C9-S10 72°; N2-C9-S10-H27 63°, 0.00
- 2: C1-N2-C3-C4 10°; C3-C4-Si5-C6 -116°; C1-N2-C9-S10 70°; N2-C9-S10-H27 -75°, 2.21
- 3: C1-N2-C3-C4 7°; C3-C4-Si5-C6 71°; C1-N2-C9-S10 66°; N2-C9-S10-H27 64°, 5.03
- 4: C1-N2-C3-C4 9°; C3-C4-Si5-C6 119°; C1-N2-C9-S10 70°; N2-C9-S10-H27 -157°, 8.36